## Calculated bond strengths of CC(C)c1ncccn1 (isolated molecules, 298.15 K, ±0.5 kcal/mol)

| bond | radicals formed | bond dissociation enthalpy (kcal/mol) |
| --- | --- | --- |
| C-H | CC(C)c1nc[c]cn1 + [H] (hydrogen atom) | 114.5 |
| C-H | CC(C)c1n[c]ccn1 + [H] (hydrogen atom) | 105.9 |
| C-H | [CH2]C(C)c1ncccn1 + [H] (hydrogen atom) | 102.4 |
| C-C | C[CH]C (isopropyl radical) + [c]1ncccn1 | 100.4 |
| C-H | C[C](C)c1ncccn1 + [H] (hydrogen atom) | 85.8 |
| C-C | [CH3] (methyl radical) + C[CH]c1ncccn1 | 77.9 |